## Vibrations of NC(=O)c1ccc(C2CCC2)o1, C9H11NO2 (computed, gas phase, harmonic)

Frequencies (harmonic, cm-1): 42, 66, 82, 95, 117, 167, 188, 249, 376, 381, 420, 480, 551, 587, 623, 666, 692, 724, 766, 791, 820, 864, 889, 918, 940, 950, 966, 979, 1026, 1029, 1040, 1091, 1127, 1177, 1207, 1227, 1250, 1254, 1258, 1272, 1276, 1283, 1350, 1387, 1407, 1484, 1493, 1518, 1591, 1620, 1656, 1757, 3068, 3070, 3073, 3082, 3123, 3130, 3142, 3260, 3278, 3616, 3758
Zero-point energy: 118.3 kcal/mol
Entropy at 298.15 K (vibrations below 60 cm^-1 counted as 60): 444.4 J/(mol K)
Rotational constants (GHz): 2.066, 0.535, 0.455